**Computed effects of one substituent (isolated molecules, 298.15 K, from a machine-learned potential, ±3 kJ/mol)**

Bond dissociation enthalpy:

substituent: molecule; product; bond dissociation enthalpy (kJ/mol)
- H: O=CCOC(=O)c1ccccc1; O=CCOC(=O)c1[c]cccc1 + [H]; 475.7
- aminomethyl: NCc1cccc(C(=O)OCC=O)c1; NCc1cc[c]c(C(=O)OCC=O)c1 + [H]; 476.5
- isopropyl: CC(C)c1cccc(C(=O)OCC=O)c1; CC(C)c1cc[c]c(C(=O)OCC=O)c1 + [H]; 476.7
- hydroxymethyl: O=CCOC(=O)c1cccc(CO)c1; O=CCOC(=O)c1[c]ccc(CO)c1 + [H]; 476.7
- acetyl: CC(=O)c1cccc(C(=O)OCC=O)c1; CC(=O)c1cc[c]c(C(=O)OCC=O)c1 + [H]; 476.7
- formyl: O=CCOC(=O)c1cccc(C=O)c1; O=CCOC(=O)c1[c]ccc(C=O)c1 + [H]; 476.7
- methoxycarbonyl: COC(=O)c1cccc(C(=O)OCC=O)c1; COC(=O)c1cc[c]c(C(=O)OCC=O)c1 + [H]; 476.9
- carbamoyl: NC(=O)c1cccc(C(=O)OCC=O)c1; NC(=O)c1cc[c]c(C(=O)OCC=O)c1 + [H]; 477.0
- tert-butyl: CC(C)(C)c1cccc(C(=O)OCC=O)c1; CC(C)(C)c1cc[c]c(C(=O)OCC=O)c1 + [H]; 477.1
- ethyl: CCc1cccc(C(=O)OCC=O)c1; CCc1cc[c]c(C(=O)OCC=O)c1 + [H]; 477.2
- phenyl: O=CCOC(=O)c1cccc(-c2ccccc2)c1; O=CCOC(=O)c1[c]ccc(-c2ccccc2)c1 + [H]; 477.2
- cyclopropyl: O=CCOC(=O)c1cccc(C2CC2)c1; O=CCOC(=O)c1[c]ccc(C2CC2)c1 + [H]; 477.4
- vinyl: C=Cc1cccc(C(=O)OCC=O)c1; C=Cc1cc[c]c(C(=O)OCC=O)c1 + [H]; 477.4
- methyl: Cc1cccc(C(=O)OCC=O)c1; Cc1cc[c]c(C(=O)OCC=O)c1 + [H]; 477.5
- ethynyl: C#Cc1cccc(C(=O)OCC=O)c1; C#Cc1cc[c]c(C(=O)OCC=O)c1 + [H]; 477.8
- acetamido: CC(=O)Nc1cccc(C(=O)OCC=O)c1; CC(=O)Nc1cc[c]c(C(=O)OCC=O)c1 + [H]; 478.5
- trifluoromethyl: O=CCOC(=O)c1cccc(C(F)(F)F)c1; O=CCOC(=O)c1[c]ccc(C(F)(F)F)c1 + [H]; 478.6
- methylthio: CSc1cccc(C(=O)OCC=O)c1; CSc1cc[c]c(C(=O)OCC=O)c1 + [H]; 478.7
- acetoxy: CC(=O)Oc1cccc(C(=O)OCC=O)c1; CC(=O)Oc1cc[c]c(C(=O)OCC=O)c1 + [H]; 478.7
- mercapto: O=CCOC(=O)c1cccc(S)c1; O=CCOC(=O)c1[c]ccc(S)c1 + [H]; 478.8
- cyano: N#Cc1cccc(C(=O)OCC=O)c1; N#Cc1cc[c]c(C(=O)OCC=O)c1 + [H]; 479.0
- bromo: O=CCOC(=O)c1cccc(Br)c1; O=CCOC(=O)c1[c]ccc(Br)c1 + [H]; 479.2
- methylsulfonyl: CS(=O)(=O)c1cccc(C(=O)OCC=O)c1; CS(=O)(=O)c1cc[c]c(C(=O)OCC=O)c1 + [H]; 479.2
- chloro: O=CCOC(=O)c1cccc(Cl)c1; O=CCOC(=O)c1[c]ccc(Cl)c1 + [H]; 479.3
- methoxy: COc1cccc(C(=O)OCC=O)c1; COc1cc[c]c(C(=O)OCC=O)c1 + [H]; 479.8
- amino: Nc1cccc(C(=O)OCC=O)c1; Nc1cc[c]c(C(=O)OCC=O)c1 + [H]; 479.9
- hydroxy: O=CCOC(=O)c1cccc(O)c1; O=CCOC(=O)c1[c]ccc(O)c1 + [H]; 480.1
- dimethylamino: CN(C)c1cccc(C(=O)OCC=O)c1; CN(C)c1cc[c]c(C(=O)OCC=O)c1 + [H]; 480.2
- nitro: O=CCOC(=O)c1cccc([N+](=O)[O-])c1; O=CCOC(=O)c1[c]ccc([N+](=O)[O-])c1 + [H]; 480.4
- carboxy: O=CCOC(=O)c1cccc(C(=O)O)c1; O=CCOC(=O)c1[c]ccc(C(=O)O)c1 + [H]; 481.5
- fluoro: O=CCOC(=O)c1cccc(F)c1; O=CCOC(=O)c1[c]ccc(F)c1 + [H]; 482.9

Condensation of the acid with methylamine with CN:

substituent: molecule; product; reaction enthalpy (kJ/mol)
- chloro: O=C(O)N(Cl)Cc1ccccc1; CNC(=O)N(Cl)Cc1ccccc1 + O; -36.3
- difluoromethyl: O=C(O)N(Cc1ccccc1)C(F)F; CNC(=O)N(Cc1ccccc1)C(F)F + O; -31.3
- 4-fluorophenyl: O=C(O)N(Cc1ccccc1)c1ccc(F)cc1; CNC(=O)N(Cc1ccccc1)c1ccc(F)cc1 + O; -26.2
- trimethylsilyl: C[Si](C)(C)N(Cc1ccccc1)C(=O)O; CNC(=O)N(Cc1ccccc1)[Si](C)(C)C + O; -21.4
- 2-oxopropyl: CC(=O)CN(Cc1ccccc1)C(=O)O; CNC(=O)N(CC(C)=O)Cc1ccccc1 + O; -16.8
- H: O=C(O)NCc1ccccc1; CNC(=O)NCc1ccccc1 + O; -15.9

Deprotonation enthalpy:

substituent: molecule; product; deprotonation enthalpy (kJ/mol)
- nitro: N#CCOC(=O)NC[N+](=O)[O-]; N#CCOC(=O)N[CH-][N+](=O)[O-]; 1422.5
- formyl: N#CCOC(=O)NCC=O; N#CCOC(=O)N[CH-]C=O; 1441.9
- acetyl: CC(=O)CNC(=O)OCC#N; CC(=O)[CH-]NC(=O)OCC#N; 1454.3
- carboxy: N#CCOC(=O)NCC(=O)O; N#CCOC(=O)N[CH-]C(=O)O; 1471.3
- methoxycarbonyl: COC(=O)CNC(=O)OCC#N; COC(=O)[CH-]NC(=O)OCC#N; 1486.0
- methylsulfonyl: CS(=O)(=O)CNC(=O)OCC#N; CS(=O)(=O)[CH-]NC(=O)OCC#N; 1487.1
- cyano: N#CCNC(=O)OCC#N; N#C[CH-]NC(=O)OCC#N; 1488.2
- carbamoyl: N#CCOC(=O)NCC(N)=O; N#CCOC(=O)N[CH-]C(N)=O; 1494.1